Molecules relaxed and distorted, calculated positions (Å). Atoms in the order of the SMILES, hydrogens last

# C/N=C(\Cc1ccco1)C(F)F

1880 meV higher:
C1: at (-0.597, -1.710, 1.561)
N2: at (0.748, -1.849, 0.827)
C3: at (0.756, -1.310, -0.456)
C4: at (-0.304, -0.386, -1.045)
C5: at (-0.498, 0.824, -0.426)
C6: at (0.111, 1.538, 0.592)
C7: at (-0.566, 2.807, 0.700)
C8: at (-1.592, 2.860, -0.139)
O9: at (-1.697, 1.552, -0.835)
C10: at (2.079, -1.463, -1.067)
F11: at (1.854, -2.049, -2.245)
F12: at (2.540, -0.208, -1.289)
H13: at (-0.382, -1.196, 2.396)
H14: at (-1.410, -1.286, 1.034)
H15: at (-0.751, -2.762, 1.958)
H16: at (-0.013, -0.275, -2.097)
H17: at (-1.226, -0.992, -1.055)
H18: at (1.008, 1.276, 1.086)
H19: at (-0.374, 3.551, 1.389)
H20: at (-2.437, 3.364, -0.360)
H21: at (2.752, -2.031, -0.465)

Relaxed:
C1: at (-0.549, -1.753, 1.563)
N2: at (0.675, -1.840, 0.790)
C3: at (0.750, -1.277, -0.345)
C4: at (-0.308, -0.472, -1.064)
C5: at (-0.533, 0.848, -0.412)
C6: at (0.120, 1.542, 0.551)
C7: at (-0.603, 2.768, 0.722)
C8: at (-1.637, 2.718, -0.148)
O9: at (-1.614, 1.551, -0.851)
C10: at (2.068, -1.431, -1.051)
F11: at (1.880, -2.053, -2.246)
F12: at (2.585, -0.205, -1.332)
H13: at (-0.348, -1.149, 2.447)
H14: at (-1.399, -1.319, 1.036)
H15: at (-0.803, -2.755, 1.904)
H16: at (-0.003, -0.329, -2.101)
H17: at (-1.245, -1.031, -1.085)
H18: at (1.008, 1.225, 1.068)
H19: at (-0.379, 3.572, 1.400)
H20: at (-2.442, 3.389, -0.383)
H21: at (2.782, -1.997, -0.460)

# C=CC/C=C\NC(C)=O

1862 meV higher:
C1: at (-1.502, 1.430, -1.252)
C2: at (-1.603, 1.737, 0.039)
C3: at (-0.439, 1.582, 0.871)
C4: at (0.917, 1.661, 0.442)
C5: at (1.394, 0.466, 0.080)
N6: at (0.642, -0.705, 0.134)
C7: at (1.172, -1.936, -0.171)
C8: at (0.197, -3.081, -0.098)
O9: at (2.344, -2.088, -0.448)
H10: at (-2.383, 1.350, -1.872)
H11: at (-0.540, 1.265, -1.719)
H12: at (-2.588, 1.902, 0.464)
H13: at (-0.510, 2.872, 1.458)
H14: at (-0.625, 1.182, 1.835)
H15: at (1.574, 2.512, 0.329)
H16: at (2.398, 0.316, -0.285)
H17: at (-0.350, -0.632, 0.273)
H18: at (0.320, -3.582, 0.862)
H19: at (-0.839, -2.761, -0.194)
H20: at (0.438, -3.792, -0.883)

Relaxed:
C1: at (-1.502, 1.430, -1.252)
C2: at (-1.603, 1.737, 0.039)
C3: at (-0.455, 1.880, 1.007)
C4: at (0.917, 1.661, 0.442)
C5: at (1.394, 0.466, 0.080)
N6: at (0.642, -0.705, 0.134)
C7: at (1.172, -1.936, -0.171)
C8: at (0.197, -3.081, -0.098)
O9: at (2.344, -2.088, -0.448)
H10: at (-2.383, 1.350, -1.872)
H11: at (-0.540, 1.265, -1.719)
H12: at (-2.588, 1.902, 0.464)
H13: at (-0.510, 2.872, 1.458)
H14: at (-0.625, 1.182, 1.835)
H15: at (1.574, 2.512, 0.329)
H16: at (2.398, 0.316, -0.285)
H17: at (-0.350, -0.632, 0.273)
H18: at (0.320, -3.582, 0.862)
H19: at (-0.839, -2.761, -0.194)
H20: at (0.438, -3.792, -0.883)

# C=C[C@@H](O/C=C/NC(C)=O)C(F)F

Relaxed:
C1: at (0.417, 0.403, 3.613)
C2: at (0.860, 1.448, 2.921)
C3: at (0.494, 1.720, 1.493)
O4: at (-0.400, 0.731, 1.020)
C5: at (-0.213, 0.358, -0.290)
C6: at (-0.356, -0.920, -0.632)
N7: at (-0.284, -1.366, -1.953)
C8: at (-0.403, -2.692, -2.279)
C9: at (-0.294, -3.005, -3.749)
O10: at (-0.581, -3.551, -1.440)
C11: at (-0.188, 3.071, 1.367)
F12: at (0.629, 4.043, 1.844)
F13: at (-0.415, 3.353, 0.056)
H14: at (0.719, 0.259, 4.640)
H15: at (-0.245, -0.323, 3.166)
H16: at (1.522, 2.174, 3.372)
H17: at (1.398, 1.752, 0.875)
H18: at (-0.016, 1.155, -0.996)
H19: at (-0.558, -1.695, 0.091)
H20: at (-0.140, -0.699, -2.689)
H21: at (-0.172, -2.121, -4.370)
H22: at (-1.191, -3.540, -4.054)
H23: at (0.555, -3.667, -3.898)
H24: at (-1.139, 3.111, 1.895)

988 meV higher:
C1: at (0.459, 0.381, 3.599)
C2: at (0.895, 1.388, 2.924)
C3: at (0.455, 1.708, 1.516)
O4: at (-0.403, 0.780, 1.008)
C5: at (-0.128, 0.336, -0.241)
C6: at (-0.454, -0.950, -0.687)
N7: at (-0.212, -1.369, -1.961)
C8: at (-0.387, -2.782, -2.255)
C9: at (-0.243, -3.044, -3.709)
O10: at (-0.592, -3.614, -1.404)
C11: at (-0.203, 3.072, 1.407)
F12: at (0.640, 4.048, 1.812)
F13: at (-0.385, 3.389, 0.113)
H14: at (0.704, 0.278, 4.636)
H15: at (-0.240, -0.314, 3.178)
H16: at (1.579, 2.203, 3.413)
H17: at (1.396, 1.782, 0.895)
H18: at (-0.021, 1.143, -0.996)
H19: at (-0.550, -1.694, 0.119)
H20: at (-0.113, -0.746, -2.720)
H21: at (-0.211, -2.114, -4.331)
H22: at (-1.227, -3.512, -3.982)
H23: at (0.601, -3.716, -3.901)
H24: at (-1.108, 3.098, 1.923)

# CP(C)/C=C/[C@@H](O)c1ccc([N+](=O)[O-])cc1

388 meV higher:
C1: at (-2.997, 1.128, 2.322)
P2: at (-1.998, -0.341, 2.797)
C3: at (-1.595, 0.147, 4.524)
C4: at (-0.431, 0.130, 2.006)
C5: at (0.203, -0.669, 1.143)
C6: at (1.489, -0.305, 0.459)
O7: at (2.504, -1.252, 0.761)
C8: at (1.306, -0.274, -1.041)
C9: at (0.477, 0.702, -1.597)
C10: at (0.270, 0.759, -2.966)
C11: at (0.904, -0.180, -3.767)
N12: at (0.691, -0.130, -5.218)
O13: at (1.232, -0.884, -5.852)
O14: at (-0.067, 0.727, -5.649)
C15: at (1.731, -1.159, -3.244)
C16: at (1.928, -1.203, -1.868)
H17: at (-3.221, 1.087, 1.257)
H18: at (-2.481, 2.063, 2.545)
H19: at (-3.940, 1.108, 2.869)
H20: at (-2.502, 0.099, 5.128)
H21: at (-1.189, 1.158, 4.579)
H22: at (-0.874, -0.554, 4.942)
H23: at (-0.003, 1.107, 2.233)
H24: at (-0.202, -1.647, 0.899)
H25: at (1.794, 0.694, 0.789)
H26: at (2.532, -1.351, 1.715)
H27: at (-0.013, 1.420, -0.953)
H28: at (-0.366, 1.504, -3.415)
H29: at (2.206, -1.866, -3.906)
H30: at (2.571, -1.953, -1.434)

Relaxed:
C1: at (-2.997, 1.128, 2.322)
P2: at (-1.998, -0.341, 2.797)
C3: at (-1.595, 0.147, 4.524)
C4: at (-0.431, 0.130, 2.006)
C5: at (0.203, -0.669, 1.143)
C6: at (1.489, -0.305, 0.459)
O7: at (2.504, -1.252, 0.761)
C8: at (1.306, -0.274, -1.041)
C9: at (0.477, 0.702, -1.597)
C10: at (0.270, 0.759, -2.966)
C11: at (0.904, -0.180, -3.767)
N12: at (0.691, -0.130, -5.218)
O13: at (1.279, -0.949, -5.907)
O14: at (-0.067, 0.727, -5.649)
C15: at (1.731, -1.159, -3.244)
C16: at (1.928, -1.203, -1.868)
H17: at (-3.221, 1.087, 1.257)
H18: at (-2.481, 2.063, 2.545)
H19: at (-3.940, 1.108, 2.869)
H20: at (-2.502, 0.099, 5.128)
H21: at (-1.189, 1.158, 4.579)
H22: at (-0.874, -0.554, 4.942)
H23: at (-0.003, 1.107, 2.233)
H24: at (-0.202, -1.647, 0.899)
H25: at (1.794, 0.694, 0.789)
H26: at (2.532, -1.351, 1.715)
H27: at (-0.013, 1.420, -0.953)
H28: at (-0.366, 1.504, -3.415)
H29: at (2.206, -1.866, -3.906)
H30: at (2.571, -1.953, -1.434)